Computed positions (Å) and forces (eV/Å, ±0.009), distorted molecules. Atoms in the order of the SMILES, hydrogens last

C=C[C@@H](S/C=C\F)c1ccco1

Energy above the relaxed shape: 0.36 eV

{"atoms": ["C", "C", "C", "S", "C", "C", "F", "C", "C", "C", "C", "O", "H", "H", "H", "H", "H", "H", "H", "H", "H"],
 "positions": [[0.42, 1.5, 2.28], [-0.5, 0.66, 1.85], [-1.07, 0.64, 0.41], [-0.39, 1.86, -0.74], [1.19, 1.19, -0.94], [2.23, 1.94, -1.38], [2.12, 3.26, -1.53], [-0.99, -0.76, -0.09], [-0.27, -1.84, 0.22], [-0.61, -2.85, -0.72], [-1.58, -2.35, -1.5], [-1.85, -1.07, -1.18], [0.77, 1.46, 3.29], [0.93, 2.26, 1.62], [-0.94, -0.04, 2.52], [-2.11, 0.89, 0.48], [1.35, 0.18, -0.84], [3.24, 1.57, -1.58], [0.51, -1.9, 1.0], [-0.23, -3.87, -0.82], [-2.19, -2.7, -2.33]],
 "forces": [[1.03, 1.2, -1.21], [-0.03, 0.89, -1.4], [0.55, -0.62, 1.15], [-0.2, -0.1, 0.21], [1.28, 3.18, -1.11], [-0.52, -1.24, 0.71], [-0.09, 0.29, -0.14], [-1.89, 0.71, -1.63], [1.94, -0.64, 0.98], [-0.09, -1.8, -0.35], [-0.38, 0.58, -0.51], [0.84, 0.81, 1.35], [0.08, -0.05, 0.63], [-0.85, -1.08, 0.79], [-0.35, -0.61, 0.4], [-0.59, 0.26, -0.05], [0.2, -2.26, 0.27], [-0.49, 0.09, 0.05], [-0.78, 0.1, -0.65], [0.0, 0.56, 0.28], [0.36, -0.28, 0.24]]}

Nc1ccc([C@@H]2C[C@@H]2/C=C/Br)cc1

Energy above the relaxed shape: 0.42 eV

{"atoms": ["N", "C", "C", "C", "C", "C", "C", "C", "C", "C", "Br", "C", "C", "H", "H", "H", "H", "H", "H", "H", "H", "H", "H", "H", "H"],
 "positions": [[-0.59, 4.04, 0.63], [-0.51, 2.66, 0.7], [-1.38, 1.83, 0.05], [-1.29, 0.45, 0.08], [-0.24, -0.12, 0.76], [-0.13, -1.62, 0.82], [1.2, -2.31, 0.67], [0.26, -2.41, -0.45], [0.54, -1.69, -1.68], [0.21, -2.22, -2.86], [0.55, -1.27, -4.51], [0.71, 0.67, 1.46], [0.54, 2.05, 1.44], [-1.56, 4.4, 0.46], [-0.18, 4.55, 1.39], [-2.17, 2.32, -0.53], [-2.0, -0.15, -0.49], [-0.81, -2.12, 1.4], [2.06, -1.62, 0.54], [1.41, -3.15, 1.3], [-0.29, -3.38, -0.56], [1.02, -0.75, -1.6], [-0.29, -3.12, -3.03], [1.49, 0.18, 1.99], [1.28, 2.65, 1.98]],
 "forces": [[-1.64, 1.2, -0.3], [1.58, -0.6, 1.31], [-1.36, 0.26, -0.91], [0.22, 0.74, -0.2], [0.82, -1.71, 0.86], [1.71, 1.27, -1.74], [1.48, 1.54, 0.86], [-1.7, -1.46, -0.08], [-0.65, -1.19, -0.83], [0.79, 1.87, -0.29], [-0.1, -0.33, 0.56], [-1.89, 0.65, -1.2], [0.63, 0.03, 0.21], [1.4, -0.56, 0.15], [0.06, -0.27, -0.06], [0.01, -0.24, 0.05], [0.16, 0.02, 0.23], [-1.55, -0.95, 1.27], [-0.76, -0.78, 0.08], [0.07, -0.46, 0.11], [0.71, 1.08, 0.02], [0.51, 0.98, -0.08], [-0.51, -1.07, -0.05], [0.43, -0.04, 0.32], [-0.43, 0.03, -0.27]]}

CCCC(=O)O[C@@H](C)Cc1ccco1

Energy above the relaxed shape: 0.77 eV

{"atoms": ["C", "C", "C", "C", "O", "O", "C", "C", "C", "C", "C", "C", "C", "O", "H", "H", "H", "H", "H", "H", "H", "H", "H", "H", "H", "H", "H", "H", "H", "H"],
 "positions": [[1.53, 2.11, 0.11], [0.71, 2.04, 1.39], [1.15, 0.89, 2.3], [1.08, -0.44, 1.6], [2.0, -1.21, 1.47], [-0.15, -0.66, 1.11], [-0.32, -1.85, 0.31], [-0.62, -3.04, 1.19], [-1.45, -1.54, -0.66], [-1.16, -0.39, -1.55], [-1.7, 0.84, -1.7], [-0.96, 1.49, -2.74], [0.08, 0.61, -3.22], [-0.12, -0.55, -2.42], [1.4, 1.2, -0.49], [2.59, 2.21, 0.33], [1.22, 2.95, -0.51], [0.81, 2.97, 1.95], [-0.34, 1.92, 1.14], [2.17, 1.02, 2.63], [0.5, 0.84, 3.18], [0.61, -2.01, -0.24], [0.2, -3.2, 1.89], [-0.74, -3.93, 0.59], [-1.53, -2.87, 1.76], [-2.36, -1.32, -0.09], [-1.65, -2.44, -1.26], [-2.53, 1.23, -1.14], [-1.1, 2.48, -3.13], [0.77, 0.64, -3.87]],
 "forces": [[0.01, -0.05, -0.01], [0.02, 0.02, 0.02], [-0.01, 0.0, 0.0], [0.03, 0.0, -0.01], [-0.01, 0.01, 0.0], [-0.03, 0.0, 0.0], [0.02, -0.01, -0.04], [0.02, 0.02, 0.01], [0.04, -0.05, 0.01], [0.66, 0.31, -0.77], [0.44, 0.19, -0.51], [2.32, -1.23, -1.47], [-9.39, 0.42, 8.39], [0.93, 0.2, -0.96], [0.0, 0.02, 0.0], [0.01, 0.01, 0.0], [0.0, 0.01, 0.0], [-0.01, -0.01, 0.0], [-0.02, 0.0, 0.0], [0.0, 0.01, 0.0], [0.0, 0.0, 0.0], [-0.02, 0.01, 0.01], [0.0, -0.01, 0.0], [-0.01, -0.01, -0.01], [-0.01, 0.0, 0.01], [0.0, 0.01, -0.01], [0.0, 0.01, 0.0], [0.03, 0.06, -0.06], [-0.13, 0.1, 0.07], [5.11, -0.03, -4.67]]}